# Calculated tautomers (isolated molecules, 298.15 K, machine-learned potential, ±0.4 kcal/mol)

tautomer A: tautomer B, ΔH (A to B) (kcal/mol), ΔG (A to B) (kcal/mol), B at equilibrium (%)
C=C(C)C=C(S)SC: C=C(C)CC(=S)SC, -8.2, -7.8, >99